Conformers of C[C@@H]1[C@@H](C)c2cnnnc2[C@@H]1[Si](C)(C)C, computed (gas phase, atoms numbered as in the SMILES, hydrogens last, ±0.4 kJ/mol)

conformer: shape | relative energy (kJ/mol)
- 1: C10-C11-Si12-C13 175° | 0.00
- 2: C10-C11-Si12-C13 -171° | 2.81